**Bond lengths and angles, calculated (isolated molecules, atoms numbered as in the SMILES, hydrogens last)**

**O[C@@H]1C[C@@H]2CCCN[C@@H]2[C@H](S[C@H]2CCc3ccccc3C2)C1**

{"bond": "O1-C2", "length_angstrom": 1.422}
{"bond": "C2-C3", "length_angstrom": 1.512}
{"bond": "C3-C4", "length_angstrom": 1.526}
{"bond": "C4-C5", "length_angstrom": 1.530}
{"bond": "C5-C6", "length_angstrom": 1.526}
{"bond": "C6-C7", "length_angstrom": 1.520}
{"bond": "C7-N8", "length_angstrom": 1.460}
{"bond": "N8-C9", "length_angstrom": 1.456}
{"bond": "C9-C10", "length_angstrom": 1.534}
{"bond": "C10-S11", "length_angstrom": 1.821}
{"bond": "S11-C12", "length_angstrom": 1.822}
{"bond": "C12-C13", "length_angstrom": 1.528}
{"bond": "C13-C14", "length_angstrom": 1.527}
{"bond": "C14-C15", "length_angstrom": 1.510}
{"bond": "C15:C16", "length_angstrom": 1.397}
{"bond": "C16:C17", "length_angstrom": 1.387}
{"bond": "C17:C18", "length_angstrom": 1.392}
{"bond": "C18:C19", "length_angstrom": 1.387}
{"bond": "C19:C20", "length_angstrom": 1.397}
{"bond": "C20-C21", "length_angstrom": 1.507}
{"bond": "C10-C22", "length_angstrom": 1.528}
{"bond": "C22-C2", "length_angstrom": 1.521}
{"bond": "C9-C4", "length_angstrom": 1.535}
{"bond": "C21-C12", "length_angstrom": 1.522}
{"bond": "C20:C15", "length_angstrom": 1.398}
{"bond": "O1-H23", "length_angstrom": 0.959}
{"bond": "C2-H24", "length_angstrom": 1.099}
{"bond": "C3-H25", "length_angstrom": 1.090}
{"bond": "C3-H26", "length_angstrom": 1.091}
{"bond": "C4-H27", "length_angstrom": 1.097}
{"bond": "C5-H28", "length_angstrom": 1.092}
{"bond": "C5-H29", "length_angstrom": 1.094}
{"bond": "C6-H30", "length_angstrom": 1.091}
{"bond": "C6-H31", "length_angstrom": 1.091}
{"bond": "C7-H32", "length_angstrom": 1.102}
{"bond": "C7-H33", "length_angstrom": 1.090}
{"bond": "N8-H34", "length_angstrom": 1.014}
{"bond": "C9-H35", "length_angstrom": 1.101}
{"bond": "C10-H36", "length_angstrom": 1.095}
{"bond": "C12-H37", "length_angstrom": 1.091}
{"bond": "C13-H38", "length_angstrom": 1.093}
{"bond": "C13-H39", "length_angstrom": 1.090}
{"bond": "C14-H40", "length_angstrom": 1.093}
{"bond": "C14-H41", "length_angstrom": 1.091}
{"bond": "C16-H42", "length_angstrom": 1.083}
{"bond": "C17-H43", "length_angstrom": 1.081}
{"bond": "C18-H44", "length_angstrom": 1.081}
{"bond": "C19-H45", "length_angstrom": 1.084}
{"bond": "C21-H46", "length_angstrom": 1.090}
{"bond": "C21-H47", "length_angstrom": 1.096}
{"bond": "C22-H48", "length_angstrom": 1.092}
{"bond": "C22-H49", "length_angstrom": 1.091}

{"angle": "O1-C2-C3", "value_degrees": 107.4}
{"angle": "O1-C2-C22", "value_degrees": 111.5}
{"angle": "C3-C2-C22", "value_degrees": 110.6}
{"angle": "C2-C3-C4", "value_degrees": 110.8}
{"angle": "C3-C4-C5", "value_degrees": 112.4}
{"angle": "C3-C4-C9", "value_degrees": 111.5}
{"angle": "C5-C4-C9", "value_degrees": 109.3}
{"angle": "C4-C5-C6", "value_degrees": 111.8}
{"angle": "C5-C6-C7", "value_degrees": 110.0}
{"angle": "C6-C7-N8", "value_degrees": 109.5}
{"angle": "C7-N8-C9", "value_degrees": 111.2}
{"angle": "N8-C9-C10", "value_degrees": 110.6}
{"angle": "N8-C9-C4", "value_degrees": 109.5}
{"angle": "C10-C9-C4", "value_degrees": 110.6}

**N#Cc1ccc(COCc2ccco2)cc1**

{"bond": "N1#C2", "length_angstrom": 1.158}
{"bond": "C2-C3", "length_angstrom": 1.434}
{"bond": "C3:C4", "length_angstrom": 1.398}
{"bond": "C4:C5", "length_angstrom": 1.385}
{"bond": "C5:C6", "length_angstrom": 1.396}
{"bond": "C6-C7", "length_angstrom": 1.508}
{"bond": "C7-O8", "length_angstrom": 1.414}
{"bond": "O8-C9", "length_angstrom": 1.421}
{"bond": "C9-C10", "length_angstrom": 1.484}
{"bond": "C10:C11", "length_angstrom": 1.358}
{"bond": "C11:C12", "length_angstrom": 1.432}
{"bond": "C12:C13", "length_angstrom": 1.355}
{"bond": "C13:O14", "length_angstrom": 1.358}
{"bond": "C6:C15", "length_angstrom": 1.392}
{"bond": "C15:C16", "length_angstrom": 1.389}
{"bond": "C16:C3", "length_angstrom": 1.394}
{"bond": "O14:C10", "length_angstrom": 1.363}
{"bond": "C4-H17", "length_angstrom": 1.080}
{"bond": "C5-H18", "length_angstrom": 1.081}
{"bond": "C7-H19", "length_angstrom": 1.094}
{"bond": "C7-H20", "length_angstrom": 1.089}
{"bond": "C9-H21", "length_angstrom": 1.094}
{"bond": "C9-H22", "length_angstrom": 1.088}
{"bond": "C11-H23", "length_angstrom": 1.076}
{"bond": "C12-H24", "length_angstrom": 1.075}
{"bond": "C13-H25", "length_angstrom": 1.074}
{"bond": "C15-H26", "length_angstrom": 1.082}
{"bond": "C16-H27", "length_angstrom": 1.080}

{"angle": "N1-C2-C3", "value_degrees": 179.9}
{"angle": "C2-C3-C4", "value_degrees": 119.9}
{"angle": "C2-C3-C16", "value_degrees": 119.9}
{"angle": "C4-C3-C16", "value_degrees": 120.2}
{"angle": "C3-C4-C5", "value_degrees": 119.6}
{"angle": "C4-C5-C6", "value_degrees": 120.6}
{"angle": "C5-C6-C7", "value_degrees": 119.9}
{"angle": "C5-C6-C15", "value_degrees": 119.3}
{"angle": "C7-C6-C15", "value_degrees": 120.8}
{"angle": "C6-C7-O8", "value_degrees": 113.0}
{"angle": "C7-O8-C9", "value_degrees": 113.7}
{"angle": "O8-C9-C10", "value_degrees": 113.6}
{"angle": "C9-C10-C11", "value_degrees": 132.7}
{"angle": "C9-C10-O14", "value_degrees": 117.2}

**CC(=O)[C@@H](C)CC(F)(F)F**

{"bond": "C1-C2", "length_angstrom": 1.502}
{"bond": "C2=O3", "length_angstrom": 1.210}
{"bond": "C2-C4", "length_angstrom": 1.527}
{"bond": "C4-C5", "length_angstrom": 1.530}
{"bond": "C4-C6", "length_angstrom": 1.524}
{"bond": "C6-C7", "length_angstrom": 1.502}
{"bond": "C7-F8", "length_angstrom": 1.336}
{"bond": "C7-F9", "length_angstrom": 1.342}
{"bond": "C7-F10", "length_angstrom": 1.343}
{"bond": "C1-H11", "length_angstrom": 1.091}
{"bond": "C1-H12", "length_angstrom": 1.091}
{"bond": "C1-H13", "length_angstrom": 1.085}
{"bond": "C4-H14", "length_angstrom": 1.091}
{"bond": "C5-H15", "length_angstrom": 1.089}
{"bond": "C5-H16", "length_angstrom": 1.089}
{"bond": "C5-H17", "length_angstrom": 1.089}
{"bond": "C6-H18", "length_angstrom": 1.089}
{"bond": "C6-H19", "length_angstrom": 1.089}

{"angle": "C1-C2-O3", "value_degrees": 122.7}
{"angle": "C1-C2-C4", "value_degrees": 116.8}
{"angle": "O3-C2-C4", "value_degrees": 120.5}
{"angle": "C2-C4-C5", "value_degrees": 107.5}
{"angle": "C2-C4-C6", "value_degrees": 110.8}
{"angle": "C5-C4-C6", "value_degrees": 110.5}
{"angle": "C4-C6-C7", "value_degrees": 112.4}
{"angle": "C6-C7-F8", "value_degrees": 111.8}
{"angle": "C6-C7-F9", "value_degrees": 112.1}
{"angle": "C6-C7-F10", "value_degrees": 111.7}
{"angle": "F8-C7-F9", "value_degrees": 107.3}
{"angle": "F8-C7-F10", "value_degrees": 107.0}
{"angle": "F9-C7-F10", "value_degrees": 106.5}